**Geometry of C[C@@H]([C@H]1CCC[C@@H]2CCO[C@@H]21)n1cc(Cc2cncnc2)nc1Cl, C18H23ClN4O (computed, gas phase, Å, at the energy minimum)**

47
C18H23ClN4O
N -1.19 -0.16 1.15
Cl -0.73 1.85 2.87
H -5.06 0.99 -0.16
H -1.18 -1.97 3.02
C 4.47 -1.81 1.09
C -3.61 1.60 -3.08
H -4.26 3.49 -0.39
H 0.33 -1.95 -0.34
N -3.78 4.19 -2.27
H 0.34 -2.77 2.65
C -3.47 3.82 -3.51
O 2.78 -2.42 -0.47
C -4.18 0.75 -0.77
C -1.58 1.05 1.62
C -3.95 1.86 -1.76
H -4.39 -0.18 -1.30
H 5.40 -1.24 1.06
H 4.47 -3.59 -0.19
H -3.53 0.58 -3.45
H 2.16 1.92 -0.45
C -0.02 -0.95 1.52
C -3.01 0.56 0.13
C -2.12 -0.48 0.18
C 0.85 -1.21 0.28
C -0.49 -2.22 2.22
H -1.00 -2.88 1.52
H 0.16 0.52 -0.81
C 4.19 -2.53 -0.23
H 3.05 -0.68 2.30
H 0.53 -0.33 2.23
H 1.57 -0.26 -1.49
H 4.70 -2.07 -1.08
C 3.24 -0.92 1.25
H 1.99 -2.65 1.42
N -2.65 1.52 1.05
C 1.10 0.05 -0.55
C 3.37 0.37 0.43
H -3.27 4.61 -4.22
H 4.54 -2.52 1.91
C 2.03 1.03 0.17
H 3.83 0.12 -0.54
H -2.06 -1.40 -0.38
H 4.06 1.05 0.93
C -4.01 3.20 -1.40
H 1.58 1.36 1.11
C 2.17 -1.85 0.69
N -3.37 2.57 -3.97

Rotational constants (GHz): 0.379, 0.118, 0.107